Computed acidities of CC#CB(O)O (isolated molecules, 298.15 K, from a machine-learned potential, ±1.8 kJ/mol)

{"ion_formed": "CC#CB([O-])O", "atom": "O", "deprotonation_enthalpy_kj_per_mol": 1489}